Geometry (calculated, isolated molecules, Å, at the energy minimum)

**Nc1ccc([C@@H]2CC[C@H](CO)CC2)cc1, C13H19NO**

34
Nc1ccc([C@@H]2CC[C@H](CO)CC2)cc1
C -1.468 0.908 -2.875
H -2.321 1.561 -3.008
H -1.294 -0.474 0.972
H 1.463 -1.177 -0.101
C 0.246 -0.491 -3.798
H 2.087 1.421 2.520
H -1.497 1.092 -0.753
H -0.648 -1.861 2.916
C -0.994 0.640 -1.599
C 0.711 -0.752 -2.514
C -0.388 0.797 3.393
C 1.173 0.793 0.664
H 2.593 -0.160 1.955
C -0.853 0.344 -3.994
H -0.992 1.111 2.543
H 0.927 -2.170 2.199
C -0.423 -1.131 0.896
H -1.087 -0.047 -5.971
H 1.565 -1.405 -2.386
N -1.290 0.662 -5.285
H -2.258 0.936 -5.330
C 1.726 0.500 2.056
H 1.216 -0.492 3.882
C 0.628 -0.474 -0.003
H 0.076 1.695 3.814
H -0.820 -0.033 5.096
H 0.741 -0.934 -4.653
C 0.130 -1.426 2.288
O -1.309 0.231 4.314
H 1.953 1.227 0.036
C 0.106 -0.195 -1.389
C 0.701 -0.180 2.966
H 0.374 1.538 0.721
H -0.775 -2.053 0.431

Rotational constants (GHz): 1.590, 0.258, 0.245

**Nc1ccc([C@@H]2CC[C@@H](Cl)CC2)cc1, C12H16ClN**

30
Nc1ccc([C@@H]2CC[C@@H](Cl)CC2)cc1
H 2.984 -2.432 -0.402
H -1.198 -0.810 -1.498
C -1.223 2.524 -1.300
H -2.074 -1.085 -0.004
C -0.092 1.633 -0.792
H -1.713 3.019 -0.458
C 0.695 -0.500 2.009
C -0.619 0.508 0.103
N 3.516 -2.886 2.159
H -1.114 0.975 0.961
H 1.209 -0.999 -1.287
H 0.438 1.194 -1.643
C -2.810 0.584 -1.160
H -0.839 3.303 -1.957
H 1.835 -1.401 3.588
C 1.702 -1.311 2.518
C -2.257 1.692 -2.035
H 0.056 0.039 2.697
C 2.344 -1.888 0.281
H -3.541 -0.000 -1.718
H 0.636 2.232 -0.244
H -1.823 1.272 -2.942
C 2.541 -2.017 1.657
H 4.289 -3.038 1.533
H -3.333 1.039 -0.315
Cl -3.596 2.747 -2.602
C 1.334 -1.076 -0.214
C -1.675 -0.304 -0.653
H 3.841 -2.648 3.081
C 0.486 -0.366 0.638

Rotational constants (GHz): 2.430, 0.218, 0.217